Reaction enthalpies from bond strengths, computed (isolated molecules, 298.15 K, bond dissociation enthalpies in kJ/mol, ±1.8 kJ/mol)

CC=CCS + Br → CBr + C=CCS
Broken: C-C in CC=CCS 426.9, Br-H in Br 364.7
Formed: C-Br in CBr 293.5, C-H in C=CCS 466.2
ΔH = 791.6 - 759.7 = 31.9 kJ/mol